Geometry, computed (isolated molecules, Å, at the energy minimum)

22
C6H11BO3S
H -1.2733 0.8567 0.6550
H 4.4938 0.1807 -0.7479
S 2.7952 1.5013 0.1881
H 3.1287 0.2929 -1.8772
H -0.1101 0.6345 -3.2878
H 3.0405 -0.7979 -0.4688
C -1.2345 -1.1642 1.2961
B -2.7308 -1.1938 1.6741
C 1.0212 1.2936 -0.0620
H -4.3999 -0.2197 1.7649
O -3.4931 -0.0751 1.4891
H -0.5853 -2.0249 1.4161
H 0.8286 2.4209 -1.9219
O 0.6222 0.0398 0.4768
C 3.4106 0.1549 -0.8369
C 0.1319 0.4632 -2.2494
H -0.0575 -0.5186 -1.8400
H -2.7642 -3.0439 2.3044
O -3.3539 -2.2988 2.1943
C 0.6396 1.4407 -1.5019
C -0.6890 -0.0452 0.8073
H 0.5793 2.1029 0.5277
SMILES: C=C[C@@H](O/C=C/B(O)O)SC

20
C5H8BNO5
O -0.1161 -3.3054 -2.2908
H -0.6034 0.0673 1.2520
O -0.6645 -1.4122 -3.5472
C 0.0575 0.8803 0.9570
O 1.5691 -0.6268 1.9240
O -0.1297 1.2839 -0.3501
C -0.0380 2.0640 1.8544
H 0.1583 -3.6197 -1.4300
H 0.0912 -1.4320 -0.1453
B -0.3075 -1.9528 -2.3485
N 1.4686 0.2866 1.1203
H -0.7160 -2.0784 -4.2350
C -0.2477 0.3026 -1.2915
H -0.7896 2.9008 3.6288
H -1.2859 1.1541 3.2842
H -0.4497 0.7440 -2.2560
H 0.5149 2.9368 1.5339
O 2.3686 0.7878 0.4795
C -0.1377 -1.0192 -1.1210
C -0.7424 2.0384 2.9814
SMILES: C=C[C@@H](O/C=C/B(O)O)[N+](=O)[O-]

20
C5H8BNO5
H -0.7546 2.4262 0.5484
B 2.6463 -0.4191 0.0862
O 2.0867 -0.3333 1.3187
C 1.8345 -0.6631 -1.2308
C 0.5543 -0.3572 -1.4164
C -2.2986 1.0150 0.3396
H 4.4169 -0.1967 0.8204
H -3.3352 0.7544 0.5030
O 3.9993 -0.3153 -0.0357
H -1.9189 -0.3716 -1.2739
H 2.3299 -1.1067 -2.0849
O -0.1662 0.3300 -0.4526
H -0.0063 -0.5515 -2.3247
H -2.4196 2.9208 1.1968
C -1.7934 2.1849 0.7159
O -0.6422 -1.5587 1.2916
H 1.1362 -0.4893 1.3148
C -1.4787 -0.0391 -0.3318
O -2.6144 -1.9282 0.4616
N -1.5759 -1.3012 0.5539
SMILES: C=C[C@@H](O/C=C\B(O)O)[N+](=O)[O-]

19
C7H9BrO2
H -2.8044 -1.0554 0.0425
H -2.1251 0.5857 -0.0567
H 1.3685 -0.1382 -2.4621
O -0.8573 -1.6513 1.5562
H 1.8805 -1.9027 -2.7033
H 0.0361 0.9586 2.3095
C 1.1823 -1.4052 -0.7922
O 0.5770 0.8641 -0.4268
C 0.3196 1.9088 0.3981
C 1.4892 -1.1317 -2.0570
Br -0.2592 3.4390 2.6596
H 1.3058 -2.4023 -0.3886
C 0.0717 1.8507 1.7073
C -1.9306 -0.4728 -0.2300
H -1.6982 -0.5933 -1.2874
C 0.6260 -0.4119 0.1825
H 1.2529 -0.3824 1.0782
H 0.3295 2.8456 -0.1390
C -0.7643 -0.9054 0.6091
SMILES: C=C[C@@H](O/C=C/Br)C(C)=O

19
C7H9BrO2
H 0.3782 -2.9911 0.4479
H 3.2367 1.7785 0.2123
H -2.3128 0.7647 0.2776
C 2.2209 1.4553 0.0400
H -0.5582 0.9646 1.6092
H 1.0712 -1.6771 -0.5540
C 0.2290 -1.9875 0.0634
C -2.2609 0.4055 -1.7888
C 1.4984 0.9439 1.0331
H 1.8085 1.5682 -0.9515
Br -1.2541 0.1393 -3.3454
C 0.0549 -1.0367 1.2115
O -0.3575 0.7164 -0.4381
C 0.0884 0.4619 0.8836
O -0.0709 -1.3838 2.3629
C -1.6965 0.6234 -0.6041
H -0.6557 -1.9606 -0.5738
H -3.3293 0.3894 -1.9134
H 1.9095 0.8257 2.0275
SMILES: C=C[C@@H](O/C=C\Br)C(C)=O

23
C8H13BrO
H 1.4992 -1.5938 1.4624
H 1.1523 2.4733 -2.0094
Br 0.1795 -3.5951 -1.5161
C 1.0049 -1.8468 0.5311
C 1.0410 -3.0961 0.0732
H -1.3466 2.0619 -1.9785
C 0.0447 1.4874 -0.4358
C 0.2600 0.3768 0.5946
H -0.9117 1.1813 2.2603
H -2.0811 1.1022 -0.6907
O 0.3833 -0.8488 -0.1262
H -1.6282 -1.5783 1.1288
H 1.5672 -3.8799 0.5879
C -1.1854 1.2275 -1.2969
C 1.2895 1.6610 -1.2967
H 1.4912 0.7487 -1.8569
C -0.8353 0.3112 1.6168
H 1.2105 0.5716 1.1082
H -1.0477 0.3237 -1.8889
H 2.1653 1.8892 -0.6882
H -0.1151 2.4037 0.1407
C -1.6836 -0.7039 1.7621
H -2.4540 -0.6765 2.5183
SMILES: C=C[C@@H](O/C=C\Br)C(C)C